## Reaction enthalpies from bond strengths, calculated (gas phase, 298.15 K, bond dissociation enthalpies in kcal/mol, from a machine-learned potential, ±0.5 kcal/mol)

NN1CCN(C(=O)O)CC1 + chlorine (ClCl) -> NN1CCN(C(=O)O)CC1Cl + hydrogen chloride (Cl)
Broken: C-H in NN1CCN(C(=O)O)CC1 94.1, Cl-Cl in chlorine (ClCl) 57.8
Formed: C-Cl in NN1CCN(C(=O)O)CC1Cl 83.8, H-Cl in hydrogen chloride (Cl) 103.0
ΔH = 151.9 - 186.8 = -34.9 kcal/mol

NN1CCN(F)CC1 + bromine (BrBr) -> NBr + FN1CCN(Br)CC1
Broken: N-N in NN1CCN(F)CC1 63.4, Br-Br in bromine (BrBr) 46.0
Formed: N-Br in NBr 52.1, N-Br in FN1CCN(Br)CC1 47.4
ΔH = 109.4 - 99.5 = 9.9 kcal/mol

NN1CCN(S)CC1 + hydrogen fluoride (F) -> NN1CCN(F)CC1 + hydrogen sulfide (S)
Broken: N-S in NN1CCN(S)CC1 63.3, F-H in hydrogen fluoride (F) 136.3
Formed: N-F in NN1CCN(F)CC1 71.5, S-H in hydrogen sulfide (S) 90.9
ΔH = 199.6 - 162.4 = 37.2 kcal/mol

O=C(O)N1CCN(C(F)(F)F)CC1 + ammonia (N) -> NC(=O)N1CCN(C(F)(F)F)CC1 + water (O)
Broken: C-O in O=C(O)N1CCN(C(F)(F)F)CC1 108.3, N-H in ammonia (N) 107.2
Formed: C-N in NC(=O)N1CCN(C(F)(F)F)CC1 95.0, O-H in water (O) 118.6
ΔH = 215.5 - 213.6 = 1.9 kcal/mol